Relaxed molecules: computed positions (Å); atoms in the order of the SMILES, hydrogens last

NC(=O)C[C@@H](C=O)OC(F)(F)F:

atom x y z
N1 0.370 0.544 -2.983
C2 -0.009 -0.171 -1.894
O3 -0.259 -1.360 -1.936
C4 -0.198 0.631 -0.619
C5 0.175 -0.225 0.570
C6 1.672 -0.445 0.673
O7 2.432 -0.176 -0.220
O8 -0.205 0.410 1.805
C9 -1.273 -0.120 2.419
F10 -1.070 -1.390 2.783
F11 -2.361 -0.114 1.642
F12 -1.525 0.590 3.500
H13 0.590 0.020 -3.812
H14 0.808 1.437 -2.866
H15 -1.254 0.891 -0.547
H16 0.387 1.548 -0.624
H17 -0.300 -1.204 0.481
H18 2.016 -0.866 1.630

CC[C@@H](O)[C@H](O)[SiH3]:

atom x y z
C1 -2.230 -1.178 -0.718
C2 -1.308 -0.133 -0.106
C3 0.126 -0.293 -0.569
O4 0.139 -0.193 -1.984
C5 1.052 0.754 0.026
O6 2.342 0.492 -0.570
Si7 1.218 0.681 1.910
H8 -2.220 -1.109 -1.802
H9 -1.908 -2.183 -0.441
H10 -3.254 -1.044 -0.370
H11 -1.342 -0.206 0.983
H12 -1.648 0.871 -0.374
H13 0.496 -1.283 -0.272
H14 1.065 -0.139 -2.240
H15 0.688 1.735 -0.300
H16 2.929 1.224 -0.372
H17 1.393 -0.720 2.338
H18 0.045 1.265 2.588
H19 2.420 1.461 2.272

C#CC[C@@H]1N[C@H]1P(C)C:

atom x y z
C1 -0.452 -2.308 -2.778
C2 0.483 -1.982 -2.091
C3 1.597 -1.544 -1.249
C4 1.376 -0.146 -0.729
N5 2.068 0.180 0.515
C6 0.589 0.072 0.504
P7 -0.414 1.582 0.633
C8 -2.016 0.895 0.058
C9 -0.715 1.588 2.444
H10 -1.267 -2.608 -3.387
H11 2.527 -1.585 -1.819
H12 1.710 -2.216 -0.399
H13 1.314 0.629 -1.485
H14 2.326 1.163 0.509
H15 0.227 -0.814 1.021
H16 -2.802 1.634 0.210
H17 -2.280 -0.017 0.596
H18 -1.953 0.673 -1.006
H19 -1.434 2.369 2.692
H20 0.215 1.808 2.966
H21 -1.100 0.628 2.792

N#CCC(=O)C[C@@H](O)C#N:

atom x y z
N1 2.267 -2.222 -1.648
C2 2.192 -1.409 -0.829
C3 2.045 -0.387 0.201
C4 0.592 -0.105 0.571
O5 0.325 0.249 1.696
C6 -0.454 -0.255 -0.506
C7 -1.777 0.412 -0.136
O8 -2.360 -0.131 1.017
C9 -1.580 1.877 -0.024
N10 -1.389 3.016 0.040
H11 2.583 -0.666 1.103
H12 2.469 0.550 -0.167
H13 -0.068 0.138 -1.448
H14 -0.626 -1.323 -0.661
H15 -2.486 0.248 -0.945
H16 -1.733 0.010 1.736